## Calculated electron affinities of radicals (isolated molecules, 298.15 K, ±2 kJ/mol)

radical,anion,electron affinity (kJ/mol)
COC1CCCC[C]1S(C)(=O)=O,COC1CCCC[C-]1S(C)(=O)=O,205
[CH2]S(=O)(=O)C1CCCCC1OC,[CH2-]S(=O)(=O)C1CCCCC1OC,212